Calculated positions (Å), relaxed molecules. Atoms in the order of the SMILES, hydrogens last

C[Si](C)(C)O/C=C/c1cccs1:

Angles: C1–Si2–C3 112°, C1–Si2–C4 112°, C1–Si2–O5 105°, C3–Si2–C4 110°, C3–Si2–O5 109°, C4–Si2–O5 109°, Si2–O5–C6 124°, O5–C6–C7 122°, C6–C7–C8 124°, C7–C8–C9 126°, C7–C8–S12 124°, C9–C8–S12 110°, C8–C9–C10 113°, C9–C10–C11 113°, C10–C11–S12 112°, C8–S12–C11 92°

C1: at (-0.15, 3.90, -0.06)
Si2: at (-0.86, 2.20, -0.13)
C3: at (-1.68, 1.86, -1.76)
C4: at (-2.05, 1.89, 1.27)
O5: at (0.45, 1.18, 0.05)
C6: at (0.36, -0.17, 0.05)
C7: at (1.43, -0.95, 0.19)
C8: at (1.39, -2.40, 0.19)
C9: at (2.47, -3.24, 0.33)
C10: at (2.11, -4.62, 0.30)
C11: at (0.77, -4.81, 0.14)
S12: at (-0.07, -3.32, 0.03)
H13: at (-0.93, 4.66, -0.16)
H14: at (0.36, 4.07, 0.89)
H15: at (0.57, 4.06, -0.86)
H16: at (-2.04, 0.83, -1.82)
H17: at (-2.54, 2.51, -1.91)
H18: at (-0.99, 2.01, -2.58)
H19: at (-2.92, 2.54, 1.20)
H20: at (-1.57, 2.06, 2.23)
H21: at (-2.42, 0.86, 1.26)
H22: at (-0.64, -0.58, -0.07)
H23: at (2.40, -0.49, 0.30)
H24: at (3.48, -2.88, 0.44)
H25: at (2.82, -5.43, 0.39)
H26: at (0.23, -5.74, 0.09)

NC(=O)CSC(=O)C[C@@H]1CO1:

Angles: N1–C2–O3 124°, N1–C2–C4 118°, O3–C2–C4 119°, C2–C4–S5 117°, C4–S5–C6 99°, S5–C6–O7 124°, S5–C6–C8 113°, O7–C6–C8 123°, C6–C8–C9 110°, C8–C9–C10 123°, C8–C9–O11 116°, C10–C9–O11 60°, C9–C10–O11 59°, C9–O11–C10 61°

N1: at (2.13, -0.68, -0.31)
C2: at (1.96, -1.85, 0.34)
O3: at (2.64, -2.83, 0.14)
C4: at (0.85, -1.93, 1.39)
S5: at (0.08, -0.39, 1.90)
C6: at (-1.10, -0.23, 0.59)
O7: at (-1.32, -1.09, -0.23)
C8: at (-1.77, 1.13, 0.56)
C9: at (-1.15, 1.99, -0.52)
C10: at (-0.75, 1.46, -1.82)
O11: at (0.23, 1.75, -0.80)
H12: at (2.81, -0.66, -1.04)
H13: at (1.52, 0.12, -0.19)
H14: at (0.08, -2.59, 1.00)
H15: at (1.28, -2.39, 2.28)
H16: at (-2.83, 0.99, 0.35)
H17: at (-1.66, 1.62, 1.53)
H18: at (-1.41, 3.04, -0.46)
H19: at (-0.88, 0.41, -2.02)
H20: at (-0.72, 2.13, -2.67)